Calculated conformers (isolated molecules, atoms numbered as in the SMILES, hydrogens last, ±0.4 kJ/mol):

O=S(=O)(CCc1ccccc1)NCC1CC1

{"conformer": "1", "shape": "O1-S2-C4-C5 -172°; S2-C4-C5-C6 -64°; C4-C5-C6-C7 -68°; O1-S2-N12-C13 -48°; S2-N12-C13-C14 175°", "energy_above_the_lowest_kj_per_mol": 0.0}
{"conformer": "2", "shape": "O1-S2-C4-C5 -177°; S2-C4-C5-C6 -74°; C4-C5-C6-C7 -66°; O1-S2-N12-C13 -26°; S2-N12-C13-C14 -169°", "energy_above_the_lowest_kj_per_mol": 6.0}
{"conformer": "3", "shape": "O1-S2-C4-C5 38°; S2-C4-C5-C6 63°; C4-C5-C6-C7 74°; O1-S2-N12-C13 104°; S2-N12-C13-C14 -78°", "energy_above_the_lowest_kj_per_mol": 8.1}
{"conformer": "4", "shape": "O1-S2-C4-C5 -70°; S2-C4-C5-C6 179°; C4-C5-C6-C7 -85°; O1-S2-N12-C13 149°; S2-N12-C13-C14 -178°", "energy_above_the_lowest_kj_per_mol": 8.5}
{"conformer": "5", "shape": "O1-S2-C4-C5 -68°; S2-C4-C5-C6 -178°; C4-C5-C6-C7 -85°; O1-S2-N12-C13 179°; S2-N12-C13-C14 -166°", "energy_above_the_lowest_kj_per_mol": 10.0}

CO/C=C/C(=O)OCCl

{"conformer": "1", "shape": "C1-O2-C3-C4 0°; C3-C4-C5-O6 0°; C4-C5-O7-C8 180°; C5-O7-C8-Cl9 -179°", "energy_above_the_lowest_kj_per_mol": 0.0}
{"conformer": "2", "shape": "C1-O2-C3-C4 0°; C3-C4-C5-O6 -180°; C4-C5-O7-C8 180°; C5-O7-C8-Cl9 180°", "energy_above_the_lowest_kj_per_mol": 1.7}
{"conformer": "3", "shape": "C1-O2-C3-C4 177°; C3-C4-C5-O6 0°; C4-C5-O7-C8 176°; C5-O7-C8-Cl9 -87°", "energy_above_the_lowest_kj_per_mol": 1.7}
{"conformer": "4", "shape": "C1-O2-C3-C4 -180°; C3-C4-C5-O6 0°; C4-C5-O7-C8 180°; C5-O7-C8-Cl9 180°", "energy_above_the_lowest_kj_per_mol": 8.6}
{"conformer": "5", "shape": "C1-O2-C3-C4 -178°; C3-C4-C5-O6 -179°; C4-C5-O7-C8 -180°; C5-O7-C8-Cl9 179°", "energy_above_the_lowest_kj_per_mol": 10.2}

CO/C=C\C(=O)OCCl

{"conformer": "1", "shape": "C1-O2-C3-C4 177°; C3-C4-C5-O6 -179°; C4-C5-O7-C8 -177°; C5-O7-C8-Cl9 85°", "energy_above_the_lowest_kj_per_mol": 0.0}
{"conformer": "2", "shape": "C1-O2-C3-C4 180°; C3-C4-C5-O6 1°; C4-C5-O7-C8 180°; C5-O7-C8-Cl9 179°", "energy_above_the_lowest_kj_per_mol": 5.1}
{"conformer": "3", "shape": "C1-O2-C3-C4 180°; C3-C4-C5-O6 -178°; C4-C5-O7-C8 -180°; C5-O7-C8-Cl9 179°", "energy_above_the_lowest_kj_per_mol": 6.4}
{"conformer": "4", "shape": "C1-O2-C3-C4 -1°; C3-C4-C5-O6 -1°; C4-C5-O7-C8 180°; C5-O7-C8-Cl9 -178°", "energy_above_the_lowest_kj_per_mol": 11.3}